**Conformers, computed (isolated molecules, atoms numbered as in the SMILES, hydrogens last, machine-learned potential, ±0.004 eV)**

CP(C)C(=O)CC(=O)c1ccccc1:

| conformer | shape | energy above the lowest (eV) |
| --- | --- | --- |
| 1 | C1-P2-C4-O5 135°; P2-C4-C6-C7 -50°; C4-C6-C7-O8 107°; C6-C7-C9-C10 180° | 0.000 |
| 2 | C1-P2-C4-O5 24°; P2-C4-C6-C7 98°; C4-C6-C7-O8 -102°; C6-C7-C9-C10 176° | 0.024 |
| 3 | C1-P2-C4-O5 23°; P2-C4-C6-C7 100°; C4-C6-C7-O8 -100°; C6-C7-C9-C10 173° | 0.025 |
| 4 | C1-P2-C4-O5 25°; P2-C4-C6-C7 89°; C4-C6-C7-O8 -109°; C6-C7-C9-C10 -178° | 0.026 |

O=C[C@@H]1CC[C@@H](CCO)C1:

| conformer | shape | energy above the lowest (eV) |
| --- | --- | --- |
| 1 | O1-C2-C3-C4 117°; C5-C6-C7-C8 179°; C6-C7-C8-O9 60°; C7-C8-O9-H22 -71° | 0.000 |
| 2 | O1-C2-C3-C4 -1°; C5-C6-C7-C8 -61°; C6-C7-C8-O9 -60°; C7-C8-O9-H22 180° | 0.017 |
| 3 | O1-C2-C3-C4 4°; C5-C6-C7-C8 -64°; C6-C7-C8-O9 -177°; C7-C8-O9-H22 -178° | 0.026 |
| 4 | O1-C2-C3-C4 128°; C5-C6-C7-C8 -178°; C6-C7-C8-O9 63°; C7-C8-O9-H22 -174° | 0.028 |
| 5 | O1-C2-C3-C4 119°; C5-C6-C7-C8 -180°; C6-C7-C8-O9 -179°; C7-C8-O9-H22 -61° | 0.035 |

O=CC(O)(O)CCC(=O)O:

| conformer | shape | energy above the lowest (eV) |
| --- | --- | --- |
| 1 | O1-C2-C3-O4 9°; C2-C3-O4-H12 -27°; C2-C3-O5-H13 -161°; C2-C3-C6-C7 -159°; C3-C6-C7-C8 -70°; hydrogen bond O4-H···O1 2.14 Å; hydrogen bond O5-H···O9 1.82 Å | 0.000 |
| 2 | O1-C2-C3-O4 -115°; C2-C3-O4-H12 77°; C2-C3-O5-H13 -6°; C2-C3-C6-C7 -73°; C3-C6-C7-C8 74°; hydrogen bond O5-H···O1 1.98 Å | 0.031 |
| 3 | O1-C2-C3-O4 -112°; C2-C3-O4-H12 -78°; C2-C3-O5-H13 -149°; C2-C3-C6-C7 69°; C3-C6-C7-C8 81°; hydrogen bond O5-H···O9 1.89 Å | 0.049 |
| 4 | O1-C2-C3-O4 118°; C2-C3-O4-H12 -83°; C2-C3-O5-H13 3°; C2-C3-C6-C7 179°; C3-C6-C7-C8 179°; hydrogen bond O5-H···O1 2.01 Å | 0.076 |
| 5 | O1-C2-C3-O4 -116°; C2-C3-O4-H12 179°; C2-C3-O5-H13 -22°; C2-C3-C6-C7 -65°; C3-C6-C7-C8 -180°; hydrogen bond O5-H···O1 2.14 Å | 0.120 |